**Proton affinity by substituent (computed, gas phase, 298.15 K, ±0.4 kcal/mol)**

| substituent | molecule | product | proton affinity (kcal/mol) |
| --- | --- | --- | --- |
| fluoro | CC(O)F | CC([OH2+])F | 174.4 |
| ethyl | CCC(C)O | CCC(C)[OH2+] | 191.8 |
| trimethylsilyl | CC(O)[Si](C)(C)C | CC([OH2+])[Si](C)(C)C | 196.2 |
| carboxy | CC(O)C(=O)O | CC([OH2+])C(=O)O | 187.8 |
| allyl | C=CCC(C)O | C=CCC(C)[OH2+] | 195.1 |